**Calculated enthalpies of homolysis (gas phase, 298.15 K, some bonds left out, ±0.5 kcal/mol)**

O=CC1CN(O)CCO1

bond: radicals formed; enthalpy of homolysis (kcal/mol)
C-H: O=CC1CN(O)C[CH]O1 + [H]; 97.0
C-H: O=CC1CN(O)[CH]CO1 + [H]; 96.4
C-H: O=CC1[CH]N(O)CCO1 + [H]; 96.4
C-H: O=[C]C1CN(O)CCO1 + [H]; 90.1
C-C: [CH]=O + ON1C[CH]OCC1; 80.0
O-H: [O]N1CCOC(C=O)C1 + [H]; 76.2
N-O: O=CC1C[N]CCO1 + [OH]; 63.1

CN(C)C1CC(N)OC1=O

N-H: CN(C)C1CC([NH])OC1=O + [H]; 104.4
C-H: CN(C)C1[CH]C(N)OC1=O + [H]; 99.9
C-H: CN(C)C1C[C](N)OC1=O + [H]; 96.5
C-H: [CH2]N(C)C1CC(N)OC1=O + [H]; 94.4
C-N: CN(C)C1C[CH]OC1=O + [NH2]; 92.1
C-H: CN(C)[C]1CC(N)OC1=O + [H]; 80.7
C-N: [CH3] + C[N]C1CC(N)OC1=O; 77.2
C-N: C[N]C + NC1C[CH]C(=O)O1; 73.6